Computed conformers of CC(=O)OC[SiH2]CF (isolated molecules, atoms numbered as in the SMILES, hydrogens last, ±0.1 kcal/mol)

conformer	shape	energy above the lowest (kcal/mol)
1	C1-C2-O4-C5 180°; C2-O4-C5-Si6 -54°; O4-C5-Si6-C7 110°; C5-Si6-C7-F8 56°	0.00
2	C1-C2-O4-C5 175°; C2-O4-C5-Si6 -85°; O4-C5-Si6-C7 47°; C5-Si6-C7-F8 -65°	0.54
3	C1-C2-O4-C5 -179°; C2-O4-C5-Si6 -77°; O4-C5-Si6-C7 69°; C5-Si6-C7-F8 174°	0.71
4	C1-C2-O4-C5 -179°; C2-O4-C5-Si6 -179°; O4-C5-Si6-C7 -59°; C5-Si6-C7-F8 -58°	1.12
5	C1-C2-O4-C5 -180°; C2-O4-C5-Si6 179°; O4-C5-Si6-C7 -180°; C5-Si6-C7-F8 -58°	1.78